Isomers, computed (gas phase, 298.15 K, ±1.7 kJ/mol):

C8H15FN2O:

isomer: relative enthalpy (kJ/mol)
CC(=O)N[C@]1(C)CC[C@H](N)[C@H]1F: 0
N[C@H](CF)C(=O)NCC1CCC1: 104

C9H17N5O3S:

CO/N=C(\N)[C@]12NCC[C@H]1N[C@](SC)(C(N)=O)O2: 0
CO/N=C(/N)[C@]12NCC[C@H]1N[C@](SC)(C(N)=O)O2: 22
CO/N=C(/N)[C@]12NCC[C@H]1N[C@@](SC)(C(N)=O)O2: 37
CO/N=C(/N)[C@]12NCC[C@@H]1N[C@@](SC)(C(N)=O)O2: 119